Enthalpies of isomers of C14H18N6O4 (computed, gas phase, 298.15 K, from a machine-learned potential, ±4 kJ/mol)

isomer,enthalpy above the lowest of these (kJ/mol)
CC(=O)[C@@H](Oc1nc(CCCc2ccccc2NN)n[nH]1)[N+](=O)[O-],159.4
CC(=O)Nc1nc(CC(=O)c2nnon2)n(C(C)(C)C)c1C(C)=O,0.0